**Calculated reaction enthalpies from bond strengths (gas phase, 298.15 K, bond dissociation enthalpies in kJ/mol, ±2 kJ/mol)**

C#Cc1cc(C=O)no1 + C -> C#Cc1cc(C(C)=O)no1 + [H][H]: ΔH 18 kJ/mol
  broken: C-H in C#Cc1cc(C=O)no1 389, C-H in C 438
  formed: C-C in C#Cc1cc(C(C)=O)no1 374, H-H in [H][H] 435

C#Cc1cc(CC)no1 + ClCl -> CCc1cc(Cl)on1 + C#CCl: ΔH -30 kJ/mol
  broken: C-C in C#Cc1cc(CC)no1 602, Cl-Cl in ClCl 242
  formed: C-Cl in CCc1cc(Cl)on1 415, C-Cl in C#CCl 459